**Conformers of C=CC/C=C/S(C)(=O)=O, computed (isolated molecules, atoms numbered as in the SMILES, hydrogens last, machine-learned potential, ±0.4 kJ/mol)**

conformer: shape | ΔE (kJ/mol)
- 1: C1-C2-C3-C4 -117°; C2-C3-C4-C5 8°; C4-C5-S6-C7 -114° | 0.00
- 2: C1-C2-C3-C4 115°; C2-C3-C4-C5 -11°; C4-C5-S6-C7 -114° | 0.64
- 3: C1-C2-C3-C4 -116°; C2-C3-C4-C5 -118°; C4-C5-S6-C7 -113° | 2.15
- 4: C1-C2-C3-C4 -121°; C2-C3-C4-C5 123°; C4-C5-S6-C7 112° | 2.27